Acidities (calculated, isolated molecules, 298.15 K, ±0.5 kcal/mol)

**OC1CC1OC(F)(F)F**

ion formed,atom,deprotonation enthalpy (kcal/mol)
[O-]C1CC1OC(F)(F)F,O,360.1

**NC(=O)C1CCC1Br**

ion formed,atom,deprotonation enthalpy (kcal/mol)
[NH-]C(=O)C1CCC1Br,N,353.9

**CC(=O)CSC[N+](=O)[O-]**

ion formed,atom,deprotonation enthalpy (kcal/mol)
CC(=O)CS[CH-][N+](=O)[O-],C,338.5
CC(=O)[CH-]SC[N+](=O)[O-],C,342.8
[CH2-]C(=O)CSC[N+](=O)[O-],C,350.2

**C#CCCC(=O)NO**

ion formed,atom,deprotonation enthalpy (kcal/mol)
C#CCCC(=O)[N-]O,N,339.3
C#CCCC(=O)N[O-],O,350.2
C#CC[CH-]C(=O)NO,C,360.2
[C-]#CCCC(=O)NO,C,363.0

**CSC1COC(O)C1**

ion formed,atom,deprotonation enthalpy (kcal/mol)
CSC1COC([O-])C1,O,358.6

**[O-][O+]=CC1CCC1**

ion formed,atom,deprotonation enthalpy (kcal/mol)
[O-][O+]=C[C-]1CCC1,C,343.7